Effects of one substituent, calculated (isolated molecules, 298.15 K, machine-learned potential, ±0.02 eV)

**Bond dissociation enthalpy**

substituent: molecule | product | bond dissociation enthalpy (eV)
- cyanomethyl: N#CCCC(=O)C(=O)CC=O | N#CC[CH]C(=O)C(=O)CC=O + [H] | 4.027
- 4-methylphenyl: Cc1ccc(CC(=O)C(=O)CC=O)cc1 | Cc1ccc([CH]C(=O)C(=O)CC=O)cc1 + [H] | 3.516
- 2-hydroxyethyl: O=CCC(=O)C(=O)CCCO | O=CCC(=O)C(=O)[CH]CCO + [H] | 3.934
- nitro: O=CCC(=O)C(=O)C[N+](=O)[O-] | O=CCC(=O)C(=O)[CH][N+](=O)[O-] + [H] | 4.213
- methylsulfinyl: CS(=O)CC(=O)C(=O)CC=O | CS(=O)[CH]C(=O)C(=O)CC=O + [H] | 4.005
- 4-nitrophenyl: O=CCC(=O)C(=O)Cc1ccc([N+](=O)[O-])cc1 | O=CCC(=O)C(=O)[CH]c1ccc([N+](=O)[O-])cc1 + [H] | 3.616
- H: CC(=O)C(=O)CC=O | [CH2]C(=O)C(=O)CC=O + [H] | 4.141
- hydroxy: O=CCC(=O)C(=O)CO | O=CCC(=O)C(=O)[CH]O + [H] | 3.371

- nitro: O=[N+]([O-])c1cc(C2CC2)n[nH]1 | O=[N+]([O-])c1[c]c(C2CC2)n[nH]1 + [H] | 5.298
- acetoxy: CC(=O)Oc1cc(C2CC2)n[nH]1 | CC(=O)Oc1[c]c(C2CC2)n[nH]1 + [H] | 5.262
- ethynyl: C#Cc1cc(C2CC2)n[nH]1 | C#Cc1[c]c(C2CC2)n[nH]1 + [H] | 5.248
- vinyl: C=Cc1cc(C2CC2)n[nH]1 | C=Cc1[c]c(C2CC2)n[nH]1 + [H] | 5.218
- phenyl: c1ccc(-c2cc(C3CC3)n[nH]2)cc1 | [c]1c(C2CC2)n[nH]c1-c1ccccc1 + [H] | 5.207
- dimethylamino: CN(C)c1cc(C2CC2)n[nH]1 | CN(C)c1[c]c(C2CC2)n[nH]1 + [H] | 5.198
- methoxycarbonyl: COC(=O)c1cc(C2CC2)n[nH]1 | COC(=O)c1[c]c(C2CC2)n[nH]1 + [H] | 5.253
- tert-butyl: CC(C)(C)c1cc(C2CC2)n[nH]1 | CC(C)(C)c1[c]c(C2CC2)n[nH]1 + [H] | 5.185

**Loss of hydrogen from the alcohol**

substituent: molecule | product | reaction enthalpy (eV)
- allyl: C=CCCC(O)[Si](C)(C)C | C=CCCC(=O)[Si](C)(C)C + [H][H] | 0.706
- fluoromethyl: C[Si](C)(C)C(O)CCF | C[Si](C)(C)C(=O)CCF + [H][H] | 0.786
- isopropenyl: C=C(C)CC(O)[Si](C)(C)C | C=C(C)CC(=O)[Si](C)(C)C + [H][H] | 0.775
- H: CC(O)[Si](C)(C)C | CC(=O)[Si](C)(C)C + [H][H] | 0.718
- 4-chlorophenyl: C[Si](C)(C)C(O)Cc1ccc(Cl)cc1 | C[Si](C)(C)C(=O)Cc1ccc(Cl)cc1 + [H][H] | 0.756
- cyclobutyl: C[Si](C)(C)C(O)CC1CCC1 | C[Si](C)(C)C(=O)CC1CCC1 + [H][H] | 0.724
- methylthio: CSCC(O)[Si](C)(C)C | CSCC(=O)[Si](C)(C)C + [H][H] | 0.747
- acetamido: CC(=O)NCC(O)[Si](C)(C)C | CC(=O)NCC(=O)[Si](C)(C)C + [H][H] | 0.758